# Conformers of C=C/C=C(\C(=O)C#N)c1ccco1 (calculated, gas phase, atoms numbered as in the SMILES, hydrogens last, ±0.4 kJ/mol)

{"conformer": "1", "shape": "C1-C2-C3-C4 180°; C3-C4-C5-O6 31°; C3-C4-C9-C10 -163°", "relative_energy_kj_per_mol": 0.0}
{"conformer": "2", "shape": "C1-C2-C3-C4 180°; C3-C4-C5-O6 29°; C3-C4-C9-C10 36°", "relative_energy_kj_per_mol": 3.2}
{"conformer": "3", "shape": "C1-C2-C3-C4 -180°; C3-C4-C5-O6 1°; C3-C4-C9-C10 179°", "relative_energy_kj_per_mol": 5.0}
{"conformer": "4", "shape": "C1-C2-C3-C4 40°; C3-C4-C5-O6 -142°; C3-C4-C9-C10 -178°", "relative_energy_kj_per_mol": 11.6}